Calculated electron affinities of radicals (isolated molecules, 298.15 K, ±0.02 eV):

radical: anion; electron affinity (eV)
COCC([O])CBr: COCC([O-])CBr; 2.660
COCC([O])CC(C)C: COCC([O-])CC(C)C; 2.133